Interaction energies (computed, gas phase, molecules kept rigid in the shapes that they have in contact, zero with the same shapes far apart, ±0.1 kcal/mol):

**CS[C@@H](Cl)CO and O (water), O···H**

distance (Å)  energy (kcal/mol)
1.55          -1.9
1.75          -5.9
1.95          -6.8
2.15          -6.3
2.35          -5.4
2.65          -4.0
2.95          -2.8
3.45          -1.6
3.95          -0.9
4.95          -0.3
5.95          -0.2
7.95          0.0

**N#CC[C@@H]1CN1 and CC(C)=O (acetone), C···C**

distance (Å)  energy (kcal/mol)
2.83          -6.8
3.03          -9.8
3.23          -10.5
3.43          -10.1
3.63          -9.1
3.93          -7.4
4.23          -5.9
4.73          -3.9
5.23          -2.6
6.23          -1.3
7.23          -0.7
9.23          -0.3

**C=C(C)[SiH3] and Br (hydrogen bromide), C···Br**

distance (Å)  energy (kcal/mol)
3.37          -1.5
3.57          -3.0
3.77          -3.4
3.97          -3.2
4.17          -2.8
4.47          -2.1
4.77          -1.5
5.27          -0.8
5.77          -0.5
6.77          -0.2
7.77          -0.1
9.77          0.0

**O=C(O)[C@@H](O)Cl and O=c1cc[nH]c(=O)[nH]1 (uracil), H···O**

distance (Å)  energy (kcal/mol)
1.23          -2.5
1.43          -15.2
1.63          -17.8
1.83          -16.5
2.03          -14.0
2.33          -10.2
2.63          -7.2
3.13          -4.1
3.63          -2.4
4.63          -0.9
5.63          -0.4
7.63          -0.1

**CNC(C)=O (N-methylacetamide) and O=c1cc[nH]c(=O)[nH]1 (uracil), O···H**

distance (Å)  energy (kcal/mol)
1.41          -5.8
1.61          -12.3
1.81          -13.7
2.01          -13.0
2.21          -11.5
2.51          -9.0
2.81          -7.0
3.31          -4.7
3.81          -3.2
4.81          -1.7
5.81          -1.0
7.81          -0.5

**CC(=O)[O-] (acetate) and CNC (dimethylamine), O···H**

distance (Å)  energy (kcal/mol)
1.55          -8.4
1.75          -13.3
1.95          -14.4
2.15          -13.8
2.35          -12.5
2.65          -10.3
2.95          -8.4
3.45          -6.1
3.95          -4.5
4.95          -2.6
5.95          -1.7
7.95          -0.9